**Electron affinities of radicals, computed (gas phase, 298.15 K, from a machine-learned potential, ±0.5 kcal/mol)**

| radical | anion | electron affinity (kcal/mol) |
| --- | --- | --- |
| C=C[C](OC=CS)S(C)=O | C=C[C-](OC=CS)S(C)=O | 46.1 |
| [CH2]S(=O)C(C=C)OC=CS | C=CC(OC=CS)S([CH2-])=O | 49.0 |
| C=CC(OC=C[S])S(C)=O | C=CC(OC=C[S-])S(C)=O | 56.5 |